Bonds broken and formed, calculated (isolated molecules, 298.15 K, bond dissociation enthalpies in kJ/mol, ±2 kJ/mol)

CSc1ccnc(C(N)=O)n1 + Cl -> CSc1nc(C(N)=O)ncc1Cl + [H][H]
Broken: C-H in CSc1ccnc(C(N)=O)n1 481, Cl-H in Cl 431
Formed: C-Cl in CSc1nc(C(N)=O)ncc1Cl 408, H-H in [H][H] 435
ΔH = 912 - 843 = 69 kJ/mol

CSc1nccc(C(C)(C)C)n1 + O -> CSc1nccc(O)n1 + CC(C)C
Broken: C-C in CSc1nccc(C(C)(C)C)n1 404, O-H in O 496
Formed: C-O in CSc1nccc(O)n1 487, C-H in CC(C)C 405
ΔH = 900 - 892 = 8 kJ/mol